Computed bond dissociation enthalpy by substituent (isolated molecules, 298.15 K, machine-learned potential, ±0.5 kcal/mol)

substituent	molecule	product	bond dissociation enthalpy (kcal/mol)
4-methylphenyl	Cc1ccc(CBc2cccs2)cc1	[CH2]c1ccc(C)cc1 + [BH]c1cccs1	91.5
4-chlorophenyl	Clc1ccc(CBc2cccs2)cc1	[CH2]c1ccc(Cl)cc1 + [BH]c1cccs1	91.7
phenyl	B(Cc1ccccc1)c1cccs1	[BH]c1cccs1 + [CH2]c1ccccc1	91.7
4-fluorophenyl	Fc1ccc(CBc2cccs2)cc1	[CH2]c1ccc(F)cc1 + [BH]c1cccs1	91.8
acetyl	CC(=O)CBc1cccs1	[CH2]C(C)=O + [BH]c1cccs1	98.4
benzyl	B(CCc1ccccc1)c1cccs1	[BH]c1cccs1 + [CH2]Cc1ccccc1	102.5
H	CBc1cccs1	[CH3] + [BH]c1cccs1	104.6
difluoromethyl	FC(F)CBc1cccs1	[CH2]C(F)F + [BH]c1cccs1	105.9
methylsulfonyl	CS(=O)(=O)CBc1cccs1	[CH2]S(C)(=O)=O + [BH]c1cccs1	107.0

substituent	molecule	product	bond dissociation enthalpy (kcal/mol)
phenyl	O=Cc1cccc(C(=O)NCc2ccccc2)c1	O=Cc1cc[c]c(C(=O)NCc2ccccc2)c1 + [H]	110.9
tert-butyl	CC(C)(C)CNC(=O)c1cccc(C=O)c1	CC(C)(C)CNC(=O)c1[c]ccc(C=O)c1 + [H]	111.1
cyclopropyl	O=Cc1cccc(C(=O)NCC2CC2)c1	O=Cc1cc[c]c(C(=O)NCC2CC2)c1 + [H]	111.1
methoxy	COCNC(=O)c1cccc(C=O)c1	COCNC(=O)c1[c]ccc(C=O)c1 + [H]	111.1
isopropyl	CC(C)CNC(=O)c1cccc(C=O)c1	CC(C)CNC(=O)c1[c]ccc(C=O)c1 + [H]	111.2
bromo	O=Cc1cccc(C(=O)NCBr)c1	O=Cc1cc[c]c(C(=O)NCBr)c1 + [H]	111.2
chloro	O=Cc1cccc(C(=O)NCCl)c1	O=Cc1cc[c]c(C(=O)NCCl)c1 + [H]	111.2
fluoro	O=Cc1cccc(C(=O)NCF)c1	O=Cc1cc[c]c(C(=O)NCF)c1 + [H]	111.2
ethyl	CCCNC(=O)c1cccc(C=O)c1	CCCNC(=O)c1[c]ccc(C=O)c1 + [H]	111.2
methyl	CCNC(=O)c1cccc(C=O)c1	CCNC(=O)c1[c]ccc(C=O)c1 + [H]	111.2
acetoxy	CC(=O)OCNC(=O)c1cccc(C=O)c1	CC(=O)OCNC(=O)c1[c]ccc(C=O)c1 + [H]	111.3
methylthio	CSCNC(=O)c1cccc(C=O)c1	CSCNC(=O)c1[c]ccc(C=O)c1 + [H]	111.3
H	CNC(=O)c1cccc(C=O)c1	CNC(=O)c1[c]ccc(C=O)c1 + [H]	111.3
formyl	O=CCNC(=O)c1cccc(C=O)c1	O=CCNC(=O)c1[c]ccc(C=O)c1 + [H]	111.3
vinyl	C=CCNC(=O)c1cccc(C=O)c1	C=CCNC(=O)c1[c]ccc(C=O)c1 + [H]	111.3
methoxycarbonyl	COC(=O)CNC(=O)c1cccc(C=O)c1	COC(=O)CNC(=O)c1[c]ccc(C=O)c1 + [H]	111.4
carboxy	O=Cc1cccc(C(=O)NCC(=O)O)c1	O=Cc1cc[c]c(C(=O)NCC(=O)O)c1 + [H]	111.4
trifluoromethyl	O=Cc1cccc(C(=O)NCC(F)(F)F)c1	O=Cc1cc[c]c(C(=O)NCC(F)(F)F)c1 + [H]	111.4
hydroxymethyl	O=Cc1cccc(C(=O)NCCO)c1	O=Cc1cc[c]c(C(=O)NCCO)c1 + [H]	111.4
carbamoyl	NC(=O)CNC(=O)c1cccc(C=O)c1	NC(=O)CNC(=O)c1[c]ccc(C=O)c1 + [H]	111.4
ethynyl	C#CCNC(=O)c1cccc(C=O)c1	C#CCNC(=O)c1[c]ccc(C=O)c1 + [H]	111.4
acetyl	CC(=O)CNC(=O)c1cccc(C=O)c1	CC(=O)CNC(=O)c1[c]ccc(C=O)c1 + [H]	111.4
methylsulfonyl	CS(=O)(=O)CNC(=O)c1cccc(C=O)c1	CS(=O)(=O)CNC(=O)c1[c]ccc(C=O)c1 + [H]	111.5
aminomethyl	NCCNC(=O)c1cccc(C=O)c1	NCCNC(=O)c1[c]ccc(C=O)c1 + [H]	111.5
cyano	N#CCNC(=O)c1cccc(C=O)c1	N#CCNC(=O)c1[c]ccc(C=O)c1 + [H]	111.5
acetamido	CC(=O)NCNC(=O)c1cccc(C=O)c1	CC(=O)NCNC(=O)c1[c]ccc(C=O)c1 + [H]	111.6
mercapto	O=Cc1cccc(C(=O)NCS)c1	O=Cc1cc[c]c(C(=O)NCS)c1 + [H]	111.6
hydroxy	O=Cc1cccc(C(=O)NCO)c1	O=Cc1cc[c]c(C(=O)NCO)c1 + [H]	111.7
dimethylamino	CN(C)CNC(=O)c1cccc(C=O)c1	CN(C)CNC(=O)c1[c]ccc(C=O)c1 + [H]	111.7
nitro	O=Cc1cccc(C(=O)NC[N+](=O)[O-])c1	O=Cc1cc[c]c(C(=O)NC[N+](=O)[O-])c1 + [H]	111.8
amino	NCNC(=O)c1cccc(C=O)c1	NCNC(=O)c1[c]ccc(C=O)c1 + [H]	114.2